Geometry and vibrations (calculated, isolated molecules, Å, at the energy minimum)

C=C(C)c1ccc(-c2cccs2)[nH]1, C11H11NS

Frequencies (harmonic, cm-1): 33, 42, 80, 96, 172, 192, 200, 286, 317, 369, 416, 466, 488, 511, 517, 581, 606, 630, 650, 673, 699, 743, 761, 789, 838, 860, 862, 874, 908, 915, 932, 994, 1026, 1047, 1061, 1070, 1075, 1102, 1170, 1236, 1269, 1293, 1354, 1379, 1414, 1423, 1451, 1465, 1474, 1488, 1505, 1525, 1576, 1624, 1684, 3040, 3104, 3136, 3150, 3215, 3228, 3237, 3248, 3258, 3262, 3662
Zero-point energy: 500.9 kJ/mol
Entropy at 298.15 K (vibrations below 60 cm^-1 counted as 60): 455.3 J/(mol K)
Rotational constants (GHz): 2.009, 0.362, 0.312

24
C=C(C)c1ccc(-c2cccs2)[nH]1
C 2.7539 -0.1737 1.9280
C 2.4280 0.7757 1.0384
C 3.3628 1.9090 0.7295
C 1.1637 0.7829 0.3180
C 0.6222 1.7468 -0.5129
C -0.6340 1.2786 -0.9652
C -0.8324 0.0306 -0.4093
C -1.9325 -0.8993 -0.5535
C -2.8081 -1.0194 -1.6027
C -3.7695 -2.0456 -1.4058
C -3.6086 -2.6967 -0.2166
S -2.3037 -2.0458 0.6823
N 0.2586 -0.2480 0.3733
H 3.7083 -0.1511 2.4328
H 2.0858 -0.9841 2.1862
H 3.6213 1.9199 -0.3295
H 4.2769 1.8194 1.3113
H 2.8984 2.8674 0.9626
H 1.0776 2.6924 -0.7501
H -1.3318 1.7959 -1.6004
H -2.7429 -0.4071 -2.4889
H -4.5381 -2.2980 -2.1194
H -4.1843 -3.5141 0.1817
H 0.4284 -1.1358 0.8100

CN[C@H]1CS[C@H]2CN[C@H]3C[C@]32[C@H]1COc1ccc2ccccc2c1, C20H24N2OS

Frequencies (harmonic, cm-1): 14, 26, 38, 61, 77, 105, 117, 142, 161, 178, 185, 218, 233, 248, 277, 296, 306, 314, 328, 359, 383, 409, 438, 444, 454, 476, 482, 517, 529, 542, 585, 592, 621, 631, 651, 656, 706, 710, 746, 757, 775, 782, 785, 825, 826, 846, 853, 857, 871, 884, 911, 931, 945, 966, 968, 968, 980, 992, 994, 994, 1015, 1029, 1039, 1041, 1049, 1062, 1072, 1088, 1101, 1135, 1137, 1140, 1158, 1161, 1167, 1167, 1177, 1200, 1206, 1221, 1239, 1243, 1254, 1270, 1282, 1291, 1300, 1308, 1314, 1328, 1349, 1363, 1365, 1384, 1388, 1398, 1412, 1427, 1434, 1438, 1453, 1469, 1477, 1497, 1502, 1504, 1505, 1521, 1530, 1536, 1552, 1626, 1646, 1677, 2982, 3009, 3022, 3027, 3032, 3041, 3045, 3074, 3107, 3110, 3122, 3133, 3135, 3170, 3174, 3176, 3178, 3191, 3197, 3205, 3205, 3224, 3504, 3522
Zero-point energy: 1071.8 kJ/mol
Entropy at 298.15 K (vibrations below 60 cm^-1 counted as 60): 613.2 J/(mol K)
Rotational constants (GHz): 0.378, 0.130, 0.111

48
CN[C@H]1CS[C@H]2CN[C@H]3C[C@]32[C@H]1COc1ccc2ccccc2c1
C -3.1979 0.9490 -3.3115
N -2.1698 1.3663 -2.3698
C -1.2264 0.3108 -2.0348
C -0.2736 -0.0618 -3.1835
S 0.7760 1.3167 -3.7245
C 1.5018 1.5957 -2.0976
C 2.4582 2.7760 -1.9986
N 2.4491 3.0699 -0.5560
C 1.1020 2.8146 -0.0835
C -0.0524 3.2846 -0.9356
C 0.4504 1.8629 -1.0422
C -0.4368 0.6760 -0.7609
C -1.3760 0.8715 0.4193
O -1.9824 -0.3569 0.8068
C -1.2349 -1.2348 1.5275
C -1.9019 -2.4497 1.8300
C -1.2741 -3.4210 2.5549
C 0.0558 -3.2424 3.0185
C 0.7338 -4.2355 3.7627
C 2.0227 -4.0347 4.1889
C 2.6852 -2.8261 3.8861
C 2.0483 -1.8457 3.1672
C 0.7186 -2.0275 2.7151
C 0.0510 -1.0251 1.9621
H -3.8555 1.7908 -3.5179
H -2.8145 0.5782 -4.2697
H -3.7964 0.1589 -2.8589
H -1.6514 2.1455 -2.7593
H -1.8147 -0.5824 -1.8025
H 0.3679 -0.8946 -2.8881
H -0.8351 -0.3722 -4.0633
H 2.0302 0.6812 -1.8121
H 2.0908 3.6057 -2.6108
H 3.4629 2.5264 -2.3318
H 2.7205 4.0295 -0.3835
H 0.9913 2.7419 0.9892
H -1.0071 3.4153 -0.4474
H 0.1384 3.9770 -1.7446
H 0.2149 -0.1750 -0.5355
H -2.2037 1.5120 0.1276
H -0.8607 1.3162 1.2737
H -2.9143 -2.5739 1.4732
H -1.7891 -4.3449 2.7835
H 0.2182 -5.1598 3.9892
H 2.5342 -4.8001 4.7550
H 3.7014 -2.6745 4.2220
H 2.5574 -0.9194 2.9334
H 0.5877 -0.1146 1.7381

CN[C@H]1CS[C@H]2CN[C@@H]3C[C@@]32[C@@H]1COc1ccc2ccccc2c1, C20H24N2OS

Frequencies (harmonic, cm-1): 14, 23, 36, 61, 64, 94, 106, 131, 147, 172, 184, 231, 236, 253, 278, 294, 318, 324, 353, 369, 390, 407, 411, 443, 458, 478, 505, 517, 520, 537, 549, 620, 633, 654, 687, 698, 714, 720, 751, 756, 773, 784, 786, 799, 824, 831, 852, 858, 878, 882, 902, 909, 915, 947, 964, 965, 970, 980, 993, 994, 1002, 1006, 1023, 1040, 1040, 1063, 1077, 1087, 1111, 1120, 1136, 1140, 1154, 1158, 1167, 1168, 1171, 1197, 1214, 1228, 1234, 1239, 1248, 1260, 1278, 1284, 1289, 1304, 1314, 1328, 1344, 1357, 1374, 1381, 1388, 1397, 1406, 1419, 1432, 1454, 1464, 1472, 1477, 1498, 1500, 1504, 1507, 1519, 1524, 1531, 1552, 1627, 1646, 1678, 2983, 3041, 3043, 3054, 3059, 3060, 3072, 3075, 3106, 3112, 3117, 3121, 3134, 3171, 3175, 3179, 3192, 3197, 3201, 3205, 3206, 3223, 3501, 3504
Zero-point energy: 1071.9 kJ/mol
Entropy at 298.15 K (vibrations below 60 cm^-1 counted as 60): 616.1 J/(mol K)
Rotational constants (GHz): 0.451, 0.118, 0.108

48
CN[C@H]1CS[C@H]2CN[C@@H]3C[C@@]32[C@@H]1COc1ccc2ccccc2c1
C 2.6875 1.6685 2.5001
N 1.5988 0.7706 2.1446
C 1.8724 -0.0504 0.9752
C 3.0141 -1.0579 1.1596
S 2.6844 -2.2340 2.4900
C 1.1046 -2.9340 1.9199
C 0.4190 -3.5635 3.1503
N -0.3719 -2.5043 3.7904
C -0.7309 -1.6007 2.7165
C -1.3208 -2.2375 1.4988
C 0.1438 -1.8361 1.5034
C 0.5787 -0.7488 0.5481
C 0.6758 -1.3388 -0.8573
O 1.0953 -0.3928 -1.8313
C 0.1886 0.5250 -2.2660
C 0.7285 1.5008 -3.1420
C -0.0712 2.4747 -3.6677
C -1.4533 2.5350 -3.3504
C -2.3030 3.5367 -3.8749
C -3.6345 3.5700 -3.5449
C -4.1695 2.5971 -2.6740
C -3.3660 1.6147 -2.1521
C -1.9886 1.5577 -2.4756
C -1.1438 0.5508 -1.9383
H 2.3833 2.2782 3.3483
H 3.6259 1.1666 2.7646
H 2.8849 2.3365 1.6618
H 1.4089 0.1545 2.9272
H 2.1624 0.6284 0.1685
H 3.9346 -0.5501 1.4447
H 3.2187 -1.5940 0.2327
H 1.2956 -3.6741 1.1424
H -0.2419 -4.3659 2.8266
H 1.1302 -3.9879 3.8563
H 0.2340 -1.9992 4.4268
H -1.0508 -0.6122 3.0101
H -1.9721 -1.6169 0.8986
H -1.6010 -3.2802 1.5345
H -0.1925 0.0248 0.5504
H -0.2784 -1.7868 -1.1438
H 1.4286 -2.1243 -0.8967
H 1.7817 1.4443 -3.3778
H 0.3459 3.2169 -4.3355
H -1.8835 4.2791 -4.5415
H -4.2761 4.3398 -3.9490
H -5.2192 2.6281 -2.4176
H -3.7774 0.8692 -1.4836
H -1.5796 -0.1778 -1.2706

COC(=O)/C=C/c1cccc(C(N)=O)c1, C11H11NO3

Frequencies (harmonic, cm-1): 24, 48, 61, 71, 99, 151, 156, 159, 211, 237, 281, 287, 350, 376, 384, 411, 474, 502, 535, 571, 592, 621, 689, 718, 735, 762, 766, 822, 886, 922, 937, 942, 972, 998, 1015, 1016, 1053, 1097, 1121, 1133, 1186, 1190, 1209, 1224, 1237, 1300, 1338, 1347, 1354, 1382, 1477, 1479, 1496, 1508, 1517, 1624, 1631, 1654, 1695, 1760, 1777, 3065, 3147, 3163, 3180, 3181, 3190, 3203, 3208, 3212, 3598, 3730
Zero-point energy: 535.0 kJ/mol
Entropy at 298.15 K (vibrations below 60 cm^-1 counted as 60): 506.3 J/(mol K)
Rotational constants (GHz): 1.243, 0.245, 0.206

26
COC(=O)/C=C/c1cccc(C(N)=O)c1
C 1.8686 -3.8646 3.4270
O 1.1441 -2.7924 2.8165
C 1.5175 -2.5206 1.5542
O 2.3864 -3.1239 0.9727
C 0.7266 -1.4019 1.0045
C 0.9532 -0.9891 -0.2486
C 0.2697 0.1012 -0.9448
C 0.6330 0.3859 -2.2648
C 0.0114 1.4078 -2.9710
C -0.9762 2.1710 -2.3624
C -1.3451 1.9037 -1.0420
C -2.4030 2.6794 -0.3200
N -2.7051 3.9070 -0.8368
O -2.9741 2.2312 0.6554
C -0.7319 0.8694 -0.3469
H 1.7310 -4.7828 2.8622
H 2.9286 -3.6282 3.4667
H 1.4583 -3.9617 4.4252
H -0.0132 -0.9574 1.6539
H 1.7209 -1.5145 -0.8060
H 1.4050 -0.2063 -2.7379
H 0.2924 1.6049 -3.9954
H -1.4773 2.9448 -2.9272
H -2.0435 4.3818 -1.4212
H -3.3191 4.4737 -0.2791
H -1.0586 0.6815 0.6660

C#CCC(C)(C)C#C, C8H10

Frequencies (harmonic, cm-1): 83, 119, 177, 180, 240, 272, 327, 336, 359, 369, 490, 542, 542, 643, 648, 653, 657, 741, 893, 906, 964, 976, 1004, 1049, 1156, 1227, 1244, 1301, 1349, 1402, 1422, 1476, 1491, 1495, 1510, 1516, 2167, 2174, 3042, 3044, 3051, 3096, 3125, 3127, 3128, 3132, 3462, 3463
Zero-point energy: 393.4 kJ/mol
Entropy at 298.15 K (vibrations below 60 cm^-1 counted as 60): 386.9 J/(mol K)
Rotational constants (GHz): 3.989, 1.266, 1.216

18
C#CCC(C)(C)C#C
C -1.0582 2.6052 1.3775
C -0.4753 1.9588 0.5434
C 0.2267 1.1578 -0.4567
C 0.1414 -0.3631 -0.1835
C 0.7795 -0.6946 1.1674
C -1.3179 -0.8237 -0.2037
C 0.8837 -1.0400 -1.2547
C 1.4966 -1.5861 -2.1381
H -1.5694 3.1827 2.1069
H 1.2764 1.4528 -0.4844
H -0.1907 1.3633 -1.4431
H 0.7478 -1.7681 1.3451
H 1.8197 -0.3726 1.1926
H 0.2370 -0.1889 1.9648
H -1.7816 -0.5970 -1.1629
H -1.3755 -1.8982 -0.0398
H -1.8747 -0.3166 0.5831
H 2.0346 -2.0716 -2.9139

O=[N+]([O-])c1ccc(-c2cccc(B(O)O)c2)cc1, C12H10BNO4

Frequencies (harmonic, cm-1): 21, 36, 48, 64, 75, 129, 148, 185, 227, 243, 310, 326, 378, 414, 421, 436, 476, 490, 499, 534, 536, 540, 595, 639, 662, 686, 708, 716, 721, 769, 812, 816, 852, 870, 878, 932, 949, 988, 995, 998, 999, 1015, 1029, 1033, 1061, 1111, 1124, 1134, 1144, 1196, 1203, 1288, 1309, 1319, 1337, 1356, 1381, 1386, 1412, 1431, 1465, 1519, 1541, 1582, 1628, 1645, 1650, 1654, 3153, 3182, 3187, 3196, 3199, 3202, 3234, 3235, 3859, 3897
Zero-point energy: 546.8 kJ/mol
Entropy at 298.15 K (vibrations below 60 cm^-1 counted as 60): 521.3 J/(mol K)
Rotational constants (GHz): 1.117, 0.167, 0.148

28
O=[N+]([O-])c1ccc(-c2cccc(B(O)O)c2)cc1
O 3.1268 -2.6174 4.3020
N 2.2009 -3.0103 3.6074
O 1.7371 -4.1410 3.6388
C 1.6019 -2.0557 2.6687
C 0.5217 -2.4593 1.8997
C -0.0418 -1.5482 1.0191
C 0.4658 -0.2501 0.9024
C -0.1452 0.7130 -0.0380
C -0.2580 2.0644 0.2998
C -0.8398 2.9647 -0.5828
C -1.3137 2.5231 -1.8125
C -1.2146 1.1787 -2.1831
B -1.7291 0.6413 -3.5615
O -2.3395 1.4152 -4.5066
O -1.5607 -0.6809 -3.8341
C -0.6248 0.2903 -1.2786
C 1.5590 0.1183 1.6932
C 2.1326 -0.7784 2.5821
H 0.1349 -3.4604 2.0045
H -0.8996 -1.8405 0.4303
H 0.0879 2.4070 1.2656
H -0.9306 4.0057 -0.3069
H -1.7647 3.2484 -2.4799
H -2.4342 2.3335 -4.2566
H -1.9057 -0.9139 -4.6985
H -0.5242 -0.7484 -1.5642
H 1.9784 1.1097 1.5964
H 2.9791 -0.5088 3.1934